## Torsional profiles (computed, isolated molecules, the rest relaxed at each angle, atoms numbered as in the SMILES, hydrogens last, ±0.4 kJ/mol)

### O=C1NC(=O)[C@@H](c2cccs2)N1

C4-C6-C7-C8 angle (degrees)	energy (kJ/mol)
0	4
30	4
60	3
90	1
120	3
150	8
180	8
210	4
240	1
270	0
300	2
330	5

### NC(=O)c1cc(=O)c2ccccc2o1

N1-C2-C4-C5 angle (degrees)	energy (kJ/mol)
0	16
30	14
60	19
90	26
120	18
150	5
180	0
210	5
240	18
270	26
300	19
330	14